Reaction energies (calculated, isolated molecules, 298.15 K, machine-learned potential, ±0.04 eV)

reaction: type; reaction enthalpy (eV); Gibbs energy of reaction (eV)
CC(=O)Oc1ccc2cccc(N(C)C)c2c1 + chlorine (ClCl) = CC(=O)Oc1cc(Cl)c2cccc(N(C)C)c2c1 + hydrogen chloride (Cl): chlorination of the aromatic ring; -1.250; -1.225
CC(=O)Oc1ccc2cccc(N(C)C)c2c1 + chlorine (ClCl) = CC(=O)Oc1ccc2cccc(N(C)C)c2c1Cl + hydrogen chloride (Cl): chlorination of the aromatic ring; -0.932; -0.889
CC(=O)Oc1ccc2cccc(N(C)C)c2c1 + nitric acid (O[N+](=O)[O-]) = CC(=O)Oc1cc2c(N(C)C)cccc2cc1[N+](=O)[O-] + water (O): nitration of the aromatic ring with nitric acid; -1.156; -1.076
CC(=O)Oc1ccc2cccc(N(C)C)c2c1 + nitric acid (O[N+](=O)[O-]) = CC(=O)Oc1ccc2cc([N+](=O)[O-])cc(N(C)C)c2c1 + water (O): nitration of the aromatic ring with nitric acid; -1.371; -1.305
CC(=O)Oc1ccc2cccc(N)c2c1 + water (O) = acetic acid (CC(=O)O) + Nc1cccc2ccc(O)cc12: hydrolysis of the C(=O)-O bond; -0.080; -0.137
CC(=O)Oc1ccc2cccc(N)c2c1 + methane (C) = ethane (CC) + Nc1cccc2ccc(OC=O)cc12: exchange of groups with methane; 0.441; 0.430
CC(=O)Oc1ccc2cccc(N)c2c1 + chlorine (ClCl) = CC(=O)Oc1ccc2cc(Cl)cc(N)c2c1 + hydrogen chloride (Cl): chlorination of the aromatic ring; -1.291; -1.266
CC(=O)Oc1ccc2cccc(N)c2c1 + nitric acid (O[N+](=O)[O-]) = CC(=O)Oc1cc2c(N)cccc2cc1[N+](=O)[O-] + water (O): nitration of the aromatic ring with nitric acid; -1.152; -1.074
CC(=O)Oc1ccc2cccc(OC(C)=O)c2c1 + water (O) = acetic acid (CC(=O)O) + CC(=O)Oc1cccc2ccc(O)cc12: hydrolysis of the C(=O)-O bond; -0.100; -0.157
CC(=O)Oc1ccc2cccc(OC(C)=O)c2c1 + methane (C) = ethane (CC) + CC(=O)Oc1ccc2cccc(OC=O)c2c1: exchange of groups with methane; 0.449; 0.439
CC(=O)Oc1ccc2cccc(OC(C)=O)c2c1 + water (O) = acetic acid (CC(=O)O) + CC(=O)Oc1ccc2cccc(O)c2c1: hydrolysis of the C(=O)-O bond; -0.108; -0.162
CC(=O)Oc1ccc2cccc(OC(C)=O)c2c1 + chlorine (ClCl) = CC(=O)Oc1ccc2cccc(OC(=O)CCl)c2c1 + hydrogen chloride (Cl): chlorination of a saturated carbon; -0.992; -0.930